# Reaction energies (calculated, gas phase, 298.15 K, ±0.03 eV)

reaction	type	reaction enthalpy (eV)	Gibbs energy of reaction (eV)
N#CCCCC(F)(F)F + methane (C) -> acetonitrile (CC#N) + CCCC(F)(F)F	exchange of groups with methane	0.038	-0.022
N#CCCCC(F)(F)F + methane (C) -> CCCCC#N + fluoroform (FC(F)F)	exchange of groups with methane	0.388	0.309